# Isomers, calculated (gas phase, 298.15 K)

## C16H24N2O4S (±0.3 kcal/mol)

isomer	ΔH relative to the lowest isomer listed (kcal/mol)
COC(=O)NS(=O)(=O)c1ccc(N)cc1C[C@H]1CC[C@H]1C(C)C	2.3
COC(=O)NS(=O)(=O)c1ccc(N)cc1C[C@H]1CC[C@@H]1C(C)C	0.0

## C10H11FO (±0.2 kcal/mol)

isomer	ΔH relative to the lowest isomer listed (kcal/mol)
C/C(=C/CO)c1ccc(F)cc1	0.0
C/C(=C\CO)c1ccc(F)cc1	0.3

## C15H20N2O (±0.8 kcal/mol)

isomer	ΔH relative to the lowest isomer listed (kcal/mol)
O=C(Nc1cccnc1)[C@H]1CC[C@@H]2CCC[C@H]2C1	7.1
CN[C@]1(NC(=O)c2ccccc2)[C@H](C)[C@H]2CC[C@H]21	47.3
NC(=O)[C@H]1CC[C@H]2CCc3ccccc3CN[C@@H]21	6.1
CN[C@H]1CCc2cc(C(N)=O)c3c(c2C1)CCC3	0.0
O=C(Nc1ccccc1)[C@]12CCC[C@H]1CCCN2	8.1
C(=C\[C@H]1O[C@H]2CCCNCN[C@@H]12)/c1ccccc1	64.2
C#C[C@H](CN)C(C)(C)c1cnc2c(c1)COCC2	69.0
O=C(N[C@H]1C[C@@H]2CCCC[C@H]2N1)c1ccccc1	5.0
C(=C/[C@H]1C[C@@H]2CCCCN[C@@H]2O1)/c1ccccn1	43.1
O=C(Nc1ccccc1)N[C@H]1CCC[C@H]2C[C@H]2C1	21.5
Cc1ccc(NC(=O)N[C@H]2C[C@@H]3CC[C@@H]3C2)cc1	17.8
CN(C)[C@H]1C[C@@H]2C[C@H](C#Cc3cocn3)CC[C@@H]21	92.8

## C9H14O (±0.2 kcal/mol)

isomer	ΔH relative to the lowest isomer listed (kcal/mol)
CCC(=O)/C=C\CC1CC1	1.9
CCC(=O)/C=C/CC1CC1	0.0

## C8H8O (±0.19 kcal/mol)

isomer	ΔH relative to the lowest isomer listed (kcal/mol)
C#C/C=C/C(=C)[C@H]1CO1	0.0
C#C/C=C\C(=C)[C@H]1CO1	1.0

## C5H8BrN (±0.3 kcal/mol)

isomer	ΔH relative to the lowest isomer listed (kcal/mol)
Br[C@H]1N[C@@H]1C1CC1	19.1
C=C(Br)/C=C/CN	0.0
C=CC[C@H]1N[C@@H]1Br	13.9
C=C(C)[C@H]1C[N@]1Br	29.1

## C5H7NO4S (±0.5 kcal/mol)

isomer	ΔH relative to the lowest isomer listed (kcal/mol)
CS(=O)(=O)CC(=O)[C@H](O)C#N	8.1
C[S@](=O)C[C@](O)(C#N)C(=O)O	0.0
CS(=O)(=O)C=C=CC[N+](=O)[O-]	94.5
CS/C=C/C(=O)OC[N+](=O)[O-]	54.8
CSC(=O)/C=C/[C@H](O)[N+](=O)[O-]	55.7
CS[C@H](O)/C=C/C(=O)[N+](=O)[O-]	67.2

## C9H6N2O2 (±0.2 kcal/mol)

isomer	ΔH relative to the lowest isomer listed (kcal/mol)
N#Cc1ccccc1/C=C/[N+](=O)[O-]	0.0
N#Cc1ccccc1/C=C\[N+](=O)[O-]	3.9